Enthalpies of isomers of C11H12N2O3 (computed, gas phase, 298.15 K, machine-learned potential, ±0.3 kcal/mol)

isomer,ΔH relative to the lowest isomer listed (kcal/mol)
NC[C@H]1C(=O)NC(=O)[C@@H]1Oc1ccccc1,0.0
NC[C@H]1C(=O)NC(=O)[C@H]1Oc1ccccc1,1.2